# Tautomeric equilibria (calculated, gas phase, 298.15 K, ±0.02 eV)

tautomer A: tautomer B | ΔH (A to B) (eV) | ΔG (A to B) (eV)
- CS(=O)(=O)c1ccnc(C(=N)O)n1: CS(=O)(=O)c1ccnc(C(N)=O)n1 | -0.534 | -0.553
- CSc1ccnc(C(=N)O)n1: CSc1ccnc(C(N)=O)n1 | -0.487 | -0.518